Computed positions (Å), relaxed molecules. Atoms in no particular order

C1: at (0.65, 0.29, -0.88)
Si2: at (-0.57, -0.44, 0.34)
C3: at (0.52, -0.41, -2.15)
H4: at (1.66, 0.18, -0.50)
O5: at (0.52, 1.40, 1.95)
H6: at (0.45, 1.35, -1.02)
N7: at (0.38, -1.01, -3.13)
N8: at (-0.32, 0.51, 1.90)
O9: at (-1.04, 0.17, 2.84)
H10: at (-0.27, -1.83, 0.68)
H11: at (-1.96, -0.20, -0.04)

Bonds of each atom but hydrogen, with their lengths:
C1: Si2 1.87, C3 1.46, H4 1.08, H6 1.09
Si2: C1 1.87, N8 1.84, H10 1.46, H11 1.46
C3: C1 1.46, N7 1.16
O5: N8 1.22
N7: C3 1.16
N8: Si2 1.84, O5 1.22, O9 1.23
O9: N8 1.23

Double bond: N8=O9
Triple bond: C3#N7

SMILES: N#CC[SiH2][N+](=O)[O-]

Atoms in the order of the SMILES: N7, C3, C1, Si2, N8, O9, O5

H1: at (-1.69, -0.43, 0.27)
H2: at (0.88, 1.28, 0.03)
H3: at (0.34, -1.71, -0.64)
Br4: at (2.64, -0.83, -1.13)
H5: at (-1.48, 1.14, 1.07)
H6: at (-1.56, 1.06, -0.69)
O7: at (0.86, -0.57, 1.06)
C8: at (-1.20, 0.54, 0.20)
C9: at (0.91, -0.86, -0.30)
C10: at (0.29, 0.38, 0.14)

Bonds of each atom but hydrogen, with their lengths:
Br4: C9 1.92
O7: C9 1.39, C10 1.44
C8: H1 1.09, H5 1.09, H6 1.09, C10 1.50
C9: H3 1.08, Br4 1.92, O7 1.39, C10 1.45
C10: H2 1.08, O7 1.44, C8 1.50, C9 1.45

SMILES: C[C@H]1O[C@@H]1Br

Atoms in the order of the SMILES: C8, C10, O7, C9, Br4

N1: at (-0.72, 0.32, 1.95)
F2: at (1.24, -3.57, 0.39)
H3: at (0.27, 2.71, -3.15)
C4: at (-0.46, 0.11, 0.72)
F5: at (0.39, -3.80, 2.36)
H6: at (-1.06, -1.42, -0.66)
H7: at (-0.80, -0.56, 2.45)
O8: at (-0.45, -2.29, 1.07)
H9: at (-0.24, 4.55, -1.34)
F10: at (1.61, -2.09, 1.89)
C11: at (0.68, -2.92, 1.42)
H12: at (0.68, -1.34, -0.40)
S13: at (-0.52, 2.84, 0.36)
C14: at (0.05, 2.51, -2.11)
C15: at (-0.21, 3.48, -1.19)
H16: at (0.17, 0.30, -2.10)
C17: at (-0.29, -1.26, 0.09)
C18: at (-0.01, 1.21, -1.54)
C19: at (-0.31, 1.23, -0.20)

Bonds of each atom but hydrogen, with their lengths:
N1: C4 1.27, H7 1.02
F2: C11 1.34
C4: N1 1.27, C17 1.52, C19 1.46
F5: C11 1.32
O8: C11 1.34, C17 1.43
F10: C11 1.33
C11: F2 1.34, F5 1.32, O8 1.34, F10 1.33
S13: C15 1.71, C19 1.72
C14: H3 1.08, C15 1.36, C18 1.42
C15: H9 1.08, S13 1.71, C14 1.36
C17: C4 1.52, H6 1.09, O8 1.43, H12 1.09
C18: C14 1.42, H16 1.08, C19 1.37
C19: C4 1.46, S13 1.72, C18 1.37

Double bond: N1=C4
Aromatic bonds: S13:C15, S13:C19, C14:C15, C14:C18, C18:C19

SMILES: N=C(COC(F)(F)F)c1cccs1

Atoms in the order of the SMILES: N1, C4, C17, O8, C11, F10, F2, F5, C19, C18, C14, C15, S13

C1: at (-1.02, 0.86, -2.56)
H2: at (0.41, -1.36, 1.34)
H3: at (0.97, 1.11, -1.81)
H4: at (-3.47, -0.49, -3.73)
C5: at (2.73, 0.26, 2.86)
H6: at (-3.14, 1.18, -4.18)
C7: at (2.85, -2.16, 2.33)
H8: at (-3.74, 0.23, -0.66)
C9: at (-0.06, 0.91, -1.55)
H10: at (0.20, 1.09, 1.79)
H11: at (3.50, 0.12, 3.61)
H12: at (-4.38, 0.82, -2.97)
C13: at (-3.39, 0.53, -3.34)
H14: at (2.06, -2.85, 2.61)
H15: at (2.33, 1.26, 2.74)
H16: at (-0.73, 1.02, -3.58)
H17: at (1.63, -1.04, 0.14)
C18: at (0.64, 0.72, 0.86)
C19: at (2.29, -0.78, 2.14)
C20: at (1.22, -0.67, 1.09)
C21: at (-2.71, 0.42, -0.92)
C22: at (-2.36, 0.61, -2.26)
H23: at (1.44, 1.41, 0.59)
H24: at (-2.04, 0.32, 1.12)
H25: at (3.62, -2.18, 3.10)
C26: at (-0.41, 0.71, -0.22)
H27: at (3.28, -2.53, 1.40)
C28: at (-1.74, 0.47, 0.08)

Bonds of each atom but hydrogen, with their lengths:
C1: C9 1.39, H16 1.07, C22 1.40
C5: H11 1.08, H15 1.08, C19 1.34
C7: H14 1.09, C19 1.50, H25 1.09, H27 1.09
C9: C1 1.39, H3 1.08, C26 1.39
C13: H4 1.09, H6 1.09, H12 1.10, C22 1.49
C18: H10 1.09, C20 1.52, H23 1.09, C26 1.51
C19: C5 1.34, C7 1.50, C20 1.50
C20: H2 1.09, H17 1.10, C18 1.52, C19 1.50
C21: H8 1.08, C22 1.40, C28 1.39
C22: C1 1.40, C13 1.49, C21 1.40
C26: C9 1.39, C18 1.51, C28 1.38
C28: C21 1.39, H24 1.09, C26 1.38

Double bond: C5=C19
Aromatic bonds: C1:C9, C1:C22, C9:C26, C21:C22, C21:C28, C26:C28

SMILES: C=C(C)CCc1ccc(C)cc1

Atoms in the order of the SMILES: C5, C19, C7, C20, C18, C26, C9, C1, C22, C13, C21, C28